# Bond lengths and angles (calculated, isolated molecules, atoms numbered as in the SMILES, hydrogens last)

## c1cc2ncncc2c(SC[C@H]2CCCCNC2)n1

bond: length (Å)
- C1:C2: 1.366
- C2:C3: 1.414
- C3:N4: 1.360
- N4:C5: 1.312
- C5:N6: 1.358
- N6:C7: 1.315
- C7:C8: 1.410
- C8:C9: 1.432
- C9-S10: 1.758
- S10-C11: 1.805
- C11-C12: 1.528
- C12-C13: 1.527
- C13-C14: 1.527
- C14-C15: 1.527
- C15-C16: 1.534
- C16-N17: 1.457
- N17-C18: 1.455
- C9:N19: 1.311
- N19:C1: 1.364
- C8:C3: 1.406
- C18-C12: 1.531
- C1-H20: 1.081
- C2-H21: 1.079
- C5-H22: 1.082
- C7-H23: 1.084
- C11-H24: 1.092
- C11-H25: 1.088
- C12-H26: 1.095
- C13-H27: 1.093
- C13-H28: 1.096
- C14-H29: 1.094
- C14-H30: 1.091
- C15-H31: 1.093
- C15-H32: 1.092
- C16-H33: 1.091
- C16-H34: 1.093
- N17-H35: 1.010
- C18-H36: 1.094
- C18-H37: 1.093

angle: value (degrees)
- C2-C1-N19: 124.6
- C1-C2-C3: 118.0
- C2-C3-N4: 120.3
- C2-C3-C8: 118.5
- N4-C3-C8: 121.2
- C3-N4-C5: 116.1
- N4-C5-N6: 127.9
- C5-N6-C7: 115.9
- N6-C7-C8: 122.5
- C7-C8-C9: 125.3
- C7-C8-C3: 116.5
- C9-C8-C3: 118.2
- C8-C9-S10: 117.8
- C8-C9-N19: 122.5

## O=C[C@H](O)/C=C\Cl

bond: length (Å)
- O1=C2: 1.207
- C2-C3: 1.517
- C3-O4: 1.398
- C3-C5: 1.502
- C5=C6: 1.329
- C6-Cl7: 1.728
- C2-H8: 1.099
- C3-H9: 1.096
- O4-H10: 0.967
- C5-H11: 1.082
- C6-H12: 1.078

angle: value (degrees)
- O1-C2-C3: 121.2
- C2-C3-O4: 110.3
- C2-C3-C5: 108.9
- O4-C3-C5: 110.9
- C3-C5-C6: 125.7
- C5-C6-Cl7: 122.9